A relaxed molecule, calculated positions (Å). Atoms in no particular order

C1: at (-0.011, -2.357, 1.412)
H2: at (-0.253, 3.208, -1.608)
C3: at (0.250, 0.940, -0.172)
H4: at (0.946, -2.717, 1.033)
C5: at (0.460, 1.166, -1.653)
H6: at (0.812, 2.850, -2.964)
H7: at (-0.622, -3.597, 4.867)
H8: at (-0.318, -0.498, 3.144)
H9: at (-0.688, 1.384, 0.169)
C10: at (0.641, 2.657, -1.905)
O11: at (0.210, -0.473, 0.063)
N12: at (-0.170, -0.006, 2.268)
C13: at (-0.245, -2.861, 2.758)
H14: at (1.486, 3.059, -1.347)
C15: at (-0.444, -3.245, 3.882)
H16: at (-0.775, -2.729, 0.729)
H17: at (1.375, 0.645, -1.942)
H18: at (-0.530, 0.756, -3.534)
H19: at (1.056, 1.372, 0.422)
C20: at (-0.702, 0.612, -2.467)
H21: at (-0.844, -0.451, -2.283)
H22: at (-1.626, 1.130, -2.204)
C23: at (-0.007, -0.845, 1.335)

Bonds of each atom but hydrogen, with their lengths:
C1: H4 1.090, C13 1.456, H16 1.090, C23 1.514
C3: C5 1.513, H9 1.092, O11 1.433, H19 1.090
C5: C3 1.513, C10 1.523, H17 1.092, C20 1.523
C10: H2 1.091, C5 1.523, H6 1.090, H14 1.089
O11: C3 1.433, C23 1.343
N12: H8 1.016, C23 1.265
C13: C1 1.456, C15 1.204
C15: H7 1.061, C13 1.204
C20: C5 1.523, H18 1.090, H21 1.088, H22 1.091
C23: C1 1.514, O11 1.343, N12 1.265

Double bond: N12=C23
Triple bond: C13#C15

SMILES: C#CCC(=N)OCC(C)C

Atoms in the order of the SMILES: C15, C13, C1, C23, N12, O11, C3, C5, C20, C10